Isomers, calculated (gas phase, 298.15 K)

**C12H14N2O2 (±0.3 kcal/mol)**

isomer                        relative enthalpy (kcal/mol)
Nc1ccc(CC(=O)O/N=C\C2CC2)cc1  0.0
Nc1ccc(CC(=O)O/N=C/C2CC2)cc1  0.6

**C13H20N2O (±0.7 kcal/mol)**

isomer                                  relative enthalpy (kcal/mol)
C=C[C@@]1(NC)CC[C@@H]2CCO[C@]2(C#N)CC1  35.5
CC(C)c1cccc(C(=O)NCN(C)C)c1             0.2
CC[C@@H](C(=O)NCc1ccccc1)N(C)C          4.7
O=C(NCc1cc[nH]c1)C1CCCCCC1              0.0
CO/C(Cc1ccc(N)cc1)=N/CC(C)C             9.9

**C6H10O2S (±0.4 kcal/mol)**

isomer                relative enthalpy (kcal/mol)
C#CCCC(O)(O)SC        1.9
C#C[C@@](O)(CSC)OC    15.3
CC#C[C@@](O)(CS)OC    8.6
C=COC/C=C/[S@@](C)=O  19.2
C=CCC(=S)OCOC         0.0

**C7H12O4 (±0.2 kcal/mol)**

isomer             relative enthalpy (kcal/mol)
COCOC(=O)/C=C/CCO  0.0
COCOC(=O)/C=C\CCO  0.1